## Computed enthalpies of isomers of C6H8N2OS2 (isolated molecules, 298.15 K, ±0.5 kcal/mol)

isomer,relative enthalpy (kcal/mol)
CSc1nc(NC(C)=O)cs1,0.0
CSc1csc(NC(C)=O)n1,1.1
COc1cc(SC)nc(S)n1,12.3
OCNC(=S)Nc1cccs1,13.4
O[C@H]1CCCc2nsnc2S1,14.6
CSNC(=S)Nc1ccco1,31.0
CSc1cc(CO)c(S)nn1,39.3